Geometry and vibrations (computed, gas phase, Å, at the energy minimum):

O=C1N[C@H](c2ccccc2)[C@H]1C1CCC1, C13H15NO

Frequencies (harmonic, cm-1): 28, 41, 56, 83, 106, 147, 184, 218, 251, 340, 362, 383, 411, 449, 502, 569, 592, 626, 636, 711, 736, 744, 771, 788, 817, 848, 862, 897, 919, 929, 941, 958, 982, 991, 1000, 1008, 1017, 1023, 1050, 1064, 1104, 1120, 1157, 1172, 1177, 1196, 1199, 1211, 1238, 1251, 1257, 1264, 1272, 1283, 1294, 1314, 1343, 1352, 1378, 1386, 1402, 1484, 1491, 1492, 1519, 1533, 1635, 1655, 1843, 3043, 3048, 3054, 3067, 3071, 3079, 3113, 3125, 3138, 3168, 3178, 3188, 3198, 3209, 3611
Zero-point energy: 159.2 kcal/mol
Entropy at 298.15 K (vibrations below 60 cm^-1 counted as 60): 479.8 J/(mol K)
Rotational constants (GHz): 1.303, 0.336, 0.296

30
C13H15NO
H -1.4635 3.0351 -3.4692
H 0.2143 -2.1593 3.9933
H 2.1547 -1.4175 1.7434
H 0.5346 -1.2674 -0.6897
H 0.9121 -2.6857 1.6517
H -3.1534 1.4401 -4.3204
H -1.4466 -1.6426 -1.8864
C -2.4171 1.1157 -3.5991
C -2.4112 -0.1995 -3.1505
C -0.5047 0.2776 -1.7406
H 1.2528 0.6421 3.2995
C -0.5160 1.5963 -2.1957
H 1.8815 -1.5946 4.2099
C 0.4855 -0.1765 -0.7104
C 1.1557 -1.7107 2.0692
C 1.8027 0.9060 0.5233
H 0.2277 2.2921 -1.8299
C -1.4563 -0.6150 -2.2277
H -3.1424 -0.9032 -3.5224
O 2.6384 1.4490 1.1987
C 0.4497 -0.0931 3.3036
C 0.3590 0.4162 0.7309
H -0.8704 -0.9644 1.8054
H -0.3807 0.2728 3.9035
C 0.9913 -1.5102 3.5922
C 0.1426 -0.5590 1.8607
H -0.3491 1.2452 0.7707
C -1.4658 2.0121 -3.1203
N 1.8112 0.4447 -0.7652
H 2.5634 0.3538 -1.4286

O=C1N[C@H](c2ccccc2)[C@@H]1C1CCC1, C13H15NO

Frequencies (harmonic, cm-1): 30, 54, 68, 76, 102, 166, 187, 217, 256, 343, 380, 398, 412, 468, 510, 543, 594, 626, 642, 711, 722, 748, 760, 787, 810, 854, 862, 900, 922, 936, 942, 945, 969, 990, 1006, 1007, 1014, 1020, 1050, 1054, 1102, 1120, 1157, 1173, 1177, 1191, 1198, 1212, 1240, 1255, 1259, 1266, 1271, 1285, 1293, 1319, 1343, 1352, 1379, 1386, 1394, 1483, 1487, 1491, 1518, 1533, 1633, 1655, 1844, 3045, 3047, 3059, 3064, 3068, 3072, 3118, 3126, 3137, 3164, 3183, 3192, 3200, 3209, 3610
Zero-point energy: 159.2 kcal/mol
Entropy at 298.15 K (vibrations below 60 cm^-1 counted as 60): 476.7 J/(mol K)
Rotational constants (GHz): 0.972, 0.467, 0.387

30
C13H15NO
H -1.8134 -0.3181 -0.0462
C 0.6685 3.2257 -1.4987
H -0.8142 -2.5176 -0.7751
H 0.7303 -1.4833 -2.2586
C 0.7896 0.4372 -1.3348
C -0.5267 0.0472 1.6676
C -1.1260 -0.8854 0.5854
H 2.8338 -1.7963 -0.6278
N 1.8506 -1.6703 -0.4490
H -1.4788 -0.5093 3.6447
C 1.0111 -2.3450 0.3991
H 0.6221 4.3034 -1.5610
C -1.9040 -1.6062 1.7118
H -0.9360 2.9126 -2.8929
C -0.2308 -1.7418 -0.2764
H 0.4198 -0.3453 2.0417
C 1.6051 2.6125 -0.6757
H -1.3250 -2.4487 2.0878
H -0.8161 0.4527 -2.7597
C 1.6627 1.2242 -0.5909
H -0.4048 1.0974 1.4152
H 2.2901 3.2135 -0.0944
H -2.5307 0.3401 2.4970
C -0.2069 2.4440 -2.2470
H -2.9218 -1.9274 1.4994
H 2.3797 0.7500 0.0646
O 1.2164 -3.1094 1.3054
C 0.7927 -1.0614 -1.2537
C -1.6973 -0.3544 2.5912
C -0.1402 1.0594 -2.1692